Computed positions (Å), displacements from the relaxed shape (Å), forces (kcal/mol/Å, ±0.2) and work on the way back, half of force times distance (kcal/mol), a distorted molecule. Atoms in the order of the SMILES, hydrogens last

O=c1cc(CF)oc2ccccc12

{"atoms": ["O", "C", "C", "C", "C", "F", "O", "C", "C", "C", "C", "C", "C", "H", "H", "H", "H", "H", "H", "H"],
 "positions": [[1.275, -2.612, -0.728], [0.875, -1.476, -0.647], [1.275, -0.406, -1.556], [0.835, 0.834, -1.481], [1.191, 2.005, -2.33], [2.015, 1.543, -3.361], [-0.024, 1.27, -0.521], [-0.449, 0.342, 0.435], [-1.291, 0.825, 1.426], [-1.733, -0.015, 2.369], [-1.363, -1.373, 2.395], [-0.485, -1.81, 1.418], [-0.032, -0.975, 0.398], [1.935, -0.705, -2.384], [1.632, 2.785, -1.837], [0.283, 2.374, -2.782], [-1.577, 1.887, 1.407], [-2.399, 0.375, 3.205], [-1.693, -2.048, 3.187], [-0.173, -2.869, 1.374]],
 "displacements": [[0.023, 0.001, -0.027], [-0.001, -0.022, -0.009], [0.003, 0.02, 0.035], [0.011, 0.002, -0.013], [0.026, 0.031, 0.042], [0.005, -0.014, 0.009], [-0.016, 0.005, -0.027], [-0.016, -0.021, -0.01], [-0.003, -0.028, -0.003], [0.01, 0.0, -0.035], [-0.01, -0.013, -0.007], [0.022, 0.019, -0.001], [0.0, -0.007, -0.024], [-0.001, -0.027, 0.018], [-0.023, 0.021, -0.035], [0.027, 0.0, 0.043], [-0.002, -0.007, -0.004], [0.007, 0.022, 0.031], [0.024, -0.022, 0.016], [0.011, -0.01, -0.011]],
 "forces": [[3.0, -17.8, 0.1], [-5.1, 33.2, 1.2], [26.1, -38.8, -33.9], [-12.5, 29.7, 26.7], [-20.0, -60.2, -53.7], [-3.5, 11.9, 9.9], [-8.4, -14.5, 16.7], [14.9, 19.2, -27.1], [6.0, 45.7, -29.4], [-41.4, -20.1, 71.8], [11.5, 2.3, -3.6], [-8.2, -33.3, 6.4], [-2.9, -6.0, 9.6], [-6.8, 8.9, 12.4], [32.2, 38.5, 33.3], [-8.1, 3.6, -5.3], [4.3, -14.5, 0.2], [20.6, -12.1, -29.7], [0.6, 7.5, -7.7], [-2.3, 16.7, 1.7]],
 "work": [[0.0], [0.4], [0.9], [0.2], [2.3], [0.0], [0.2], [0.2], [0.6], [1.5], [0.1], [0.4], [0.1], [0.0], [0.5], [0.2], [0.0], [0.5], [0.1], [0.1]]}

Sum of the work: 8.4 kcal/mol. Energy above the relaxed shape: 8.3 kcal/mol